Heats of reaction, calculated (isolated molecules, 298.15 K, machine-learned potential, ±4 kJ/mol)

reaction,type,reaction enthalpy (kJ/mol)
C=Cc1cc2cccc(OC(C)=O)c2[nH]1 + chlorine (ClCl) ⇌ C=Cc1cc2ccc(Cl)c(OC(C)=O)c2[nH]1 + hydrogen chloride (Cl),chlorination of the aromatic ring,-119.9
C=Cc1cc2cccc(OC(C)=O)c2[nH]1 + hydrogen chloride (Cl) ⇌ CC(=O)Oc1cccc2cc(C(C)Cl)[nH]c12,addition of hydrogen chloride to the C=C bond,-55.9